**Electron affinities of radicals, computed (gas phase, 298.15 K, from a machine-learned potential, ±0.6 kcal/mol)**

radical: anion | electron affinity (kcal/mol)
[NH]C1CCCC([N+](=O)[O-])C1: [NH-]C1CCCC([N+](=O)[O-])C1 | 33.8
[NH]CC(=O)C1CC(C#Cc2nccc3snnc23)CCO1: [NH-]CC(=O)C1CC(C#Cc2nccc3snnc23)CCO1 | 30.9
N[CH]C(=O)C1CC(C#Cc2nccc3snnc23)CCO1: N[CH-]C(=O)C1CC(C#Cc2nccc3snnc23)CCO1 | 33.8
NCC(=O)[C]1CC(C#Cc2nccc3snnc23)CCO1: NCC(=O)[C-]1CC(C#Cc2nccc3snnc23)CCO1 | 39.2
[CH2]C(=O)NCC(=NO)c1ccc([N+](=O)[O-])cc1: [CH2-]C(=O)NCC(=NO)c1ccc([N+](=O)[O-])cc1 | 48.0
CC(=O)[N]CC(=NO)c1ccc([N+](=O)[O-])cc1: CC(=O)[N-]CC(=NO)c1ccc([N+](=O)[O-])cc1 | 77.2
CC(=O)NCC(=N[O])c1ccc([N+](=O)[O-])cc1: CC(=O)NCC(=N[O-])c1ccc([N+](=O)[O-])cc1 | 66.4